# Interaction energies, computed (gas phase, molecules kept rigid in the shapes that they have in contact, zero with the same shapes far apart, machine-learned potential, ±0.1 kcal/mol)

## C[P@@H]Cl and C1CO1, P···O

{"distance_angstrom": 2.41, "energy_kcal_per_mol": -3.0}
{"distance_angstrom": 2.61, "energy_kcal_per_mol": -5.1}
{"distance_angstrom": 2.81, "energy_kcal_per_mol": -5.5}
{"distance_angstrom": 3.01, "energy_kcal_per_mol": -5.3}
{"distance_angstrom": 3.21, "energy_kcal_per_mol": -4.7}
{"distance_angstrom": 3.51, "energy_kcal_per_mol": -3.7}
{"distance_angstrom": 3.81, "energy_kcal_per_mol": -2.8}
{"distance_angstrom": 4.31, "energy_kcal_per_mol": -1.7}
{"distance_angstrom": 4.81, "energy_kcal_per_mol": -1.1}
{"distance_angstrom": 5.81, "energy_kcal_per_mol": -0.5}
{"distance_angstrom": 6.81, "energy_kcal_per_mol": -0.3}
{"distance_angstrom": 8.81, "energy_kcal_per_mol": -0.1}

## CS[C@@H](C)C=O and C=C, S···C

{"distance_angstrom": 3.26, "energy_kcal_per_mol": -1.2}
{"distance_angstrom": 3.46, "energy_kcal_per_mol": -2.3}
{"distance_angstrom": 3.66, "energy_kcal_per_mol": -2.5}
{"distance_angstrom": 3.86, "energy_kcal_per_mol": -2.4}
{"distance_angstrom": 4.06, "energy_kcal_per_mol": -2.1}
{"distance_angstrom": 4.36, "energy_kcal_per_mol": -1.6}
{"distance_angstrom": 4.66, "energy_kcal_per_mol": -1.2}
{"distance_angstrom": 5.16, "energy_kcal_per_mol": -0.7}
{"distance_angstrom": 5.66, "energy_kcal_per_mol": -0.4}
{"distance_angstrom": 6.66, "energy_kcal_per_mol": -0.2}
{"distance_angstrom": 7.66, "energy_kcal_per_mol": -0.1}
{"distance_angstrom": 9.66, "energy_kcal_per_mol": 0.0}

## CC(C)CCCl and Br, Cl···Br

{"distance_angstrom": 3.47, "energy_kcal_per_mol": -2.2}
{"distance_angstrom": 3.67, "energy_kcal_per_mol": -3.7}
{"distance_angstrom": 3.87, "energy_kcal_per_mol": -4.1}
{"distance_angstrom": 4.07, "energy_kcal_per_mol": -3.8}
{"distance_angstrom": 4.27, "energy_kcal_per_mol": -3.4}
{"distance_angstrom": 4.57, "energy_kcal_per_mol": -2.7}
{"distance_angstrom": 4.87, "energy_kcal_per_mol": -2.1}
{"distance_angstrom": 5.37, "energy_kcal_per_mol": -1.3}
{"distance_angstrom": 5.87, "energy_kcal_per_mol": -0.8}
{"distance_angstrom": 6.87, "energy_kcal_per_mol": -0.3}
{"distance_angstrom": 7.87, "energy_kcal_per_mol": -0.1}
{"distance_angstrom": 9.87, "energy_kcal_per_mol": 0.0}

## C#C[C@@H]1CCO1 and C#N, O···H

{"distance_angstrom": 1.62, "energy_kcal_per_mol": -3.3}
{"distance_angstrom": 1.82, "energy_kcal_per_mol": -6.0}
{"distance_angstrom": 2.02, "energy_kcal_per_mol": -6.6}
{"distance_angstrom": 2.22, "energy_kcal_per_mol": -6.3}
{"distance_angstrom": 2.42, "energy_kcal_per_mol": -5.7}
{"distance_angstrom": 2.72, "energy_kcal_per_mol": -4.6}
{"distance_angstrom": 3.02, "energy_kcal_per_mol": -3.6}
{"distance_angstrom": 3.52, "energy_kcal_per_mol": -2.5}
{"distance_angstrom": 4.02, "energy_kcal_per_mol": -1.8}
{"distance_angstrom": 5.02, "energy_kcal_per_mol": -0.9}
{"distance_angstrom": 6.02, "energy_kcal_per_mol": -0.5}
{"distance_angstrom": 8.02, "energy_kcal_per_mol": -0.2}